Calculated forces (±0.9 kJ/mol/Å), one bond to hydrogen stretched or pressed. Atoms in the order of the SMILES, hydrogens last

| molecule | bond | relaxed length (Å) | length (Å) | force on H, away from its neighbour (kJ/mol/Å) | energy above the relaxed shape (kJ/mol) |
| --- | --- | --- | --- | --- | --- |
| C/C(=C/CN)C1CC1 | C7–H18 | 1.079 | 1.187 | -266.8 | 15.8 |